Vibrations (calculated, isolated molecules, harmonic):

**O=C(C[C@@]12CCC[C@@H]1CCO2)[C@@H]1CC[C@@H]2CCCS[C@@H]2C1, C18H28O2S**

Vibrational wavenumbers, cm⁻¹: 15, 35, 50, 77, 84, 110, 132, 139, 170, 199, 209, 223, 254, 269, 307, 323, 350, 351, 387, 396, 421, 427, 455, 459, 500, 531, 544, 576, 586, 612, 631, 656, 702, 704, 722, 752, 783, 826, 841, 845, 873, 881, 885, 893, 904, 912, 925, 932, 946, 959, 971, 982, 1000, 1012, 1027, 1032, 1039, 1047, 1063, 1064, 1084, 1094, 1100, 1115, 1119, 1126, 1148, 1154, 1183, 1194, 1200, 1203, 1219, 1223, 1231, 1246, 1257, 1266, 1272, 1284, 1296, 1299, 1311, 1319, 1326, 1330, 1332, 1339, 1342, 1348, 1360, 1362, 1368, 1376, 1379, 1387, 1388, 1390, 1400, 1413, 1467, 1470, 1482, 1487, 1492, 1492, 1495, 1496, 1497, 1500, 1511, 1527, 1741, 2977, 2996, 3011, 3018, 3023, 3025, 3029, 3032, 3034, 3038, 3040, 3041, 3048, 3057, 3061, 3064, 3074, 3084, 3093, 3094, 3100, 3105, 3105, 3108, 3110, 3117, 3119, 3120
Zero-point energy: 274.7 kcal/mol
Entropy at 298.15 K (vibrations below 60 cm^-1 counted as 60): 582.6 J/(mol K)
Rotational constants (GHz): 0.636, 0.160, 0.157

**O=C(C[C@@]12CCC[C@@H]1CCO2)[C@H]1CC[C@H]2CCCS[C@@H]2C1, C18H28O2S**

Vibrational wavenumbers, cm⁻¹: 11, 21, 32, 57, 94, 106, 112, 130, 152, 166, 184, 197, 251, 259, 296, 302, 318, 325, 360, 369, 372, 401, 417, 464, 497, 515, 562, 565, 574, 584, 622, 648, 698, 741, 768, 791, 812, 827, 828, 860, 864, 890, 899, 905, 909, 913, 927, 942, 950, 965, 970, 991, 992, 1011, 1018, 1042, 1051, 1065, 1070, 1084, 1092, 1097, 1104, 1108, 1126, 1139, 1159, 1163, 1170, 1175, 1204, 1212, 1217, 1233, 1245, 1253, 1267, 1270, 1273, 1277, 1295, 1303, 1309, 1314, 1318, 1324, 1328, 1340, 1344, 1350, 1356, 1358, 1367, 1372, 1377, 1384, 1388, 1393, 1397, 1408, 1468, 1470, 1479, 1484, 1489, 1492, 1495, 1496, 1498, 1510, 1510, 1526, 1756, 2986, 2999, 3004, 3020, 3026, 3026, 3035, 3037, 3041, 3041, 3042, 3049, 3053, 3056, 3057, 3063, 3068, 3072, 3076, 3091, 3094, 3100, 3103, 3106, 3109, 3113, 3116, 3120
Zero-point energy: 274.4 kcal/mol
Entropy at 298.15 K (vibrations below 60 cm^-1 counted as 60): 595.9 J/(mol K)
Rotational constants (GHz): 0.553, 0.148, 0.141

**CSc1cccc(C(C)(C)C)c1N, C11H17NS**

Vibrational wavenumbers, cm⁻¹: 58, 78, 101, 135, 160, 168, 194, 220, 243, 286, 292, 326, 346, 356, 371, 385, 411, 433, 446, 516, 555, 564, 595, 617, 693, 722, 764, 766, 800, 843, 880, 933, 944, 953, 968, 979, 984, 996, 1043, 1055, 1106, 1117, 1136, 1180, 1229, 1240, 1277, 1290, 1301, 1337, 1352, 1402, 1409, 1434, 1460, 1474, 1485, 1492, 1496, 1500, 1505, 1514, 1516, 1532, 1616, 1624, 1655, 3032, 3034, 3038, 3048, 3102, 3105, 3111, 3115, 3119, 3145, 3146, 3146, 3189, 3204, 3226, 3513, 3684
Zero-point energy: 162.7 kcal/mol
Entropy at 298.15 K (vibrations below 60 cm^-1 counted as 60): 484.9 J/(mol K)
Rotational constants (GHz): 1.246, 0.473, 0.391